## Computed reaction energies (isolated molecules, 298.15 K, machine-learned potential, ±2 kJ/mol)

reaction: type | reaction enthalpy (kJ/mol) | ΔG (kJ/mol)
[N-]=[N+]=CCC=O + hydrogen peroxide, OO = [N-]=[N+]=CCC(=O)O + water, O: oxidation of the C(=O)-H group with hydrogen peroxide | -369 | -363
[N-]=[N+]=CCC=O + methanol, CO = COC(O)CC=[N+]=[N-]: addition of methanol to the carbonyl group | -59 | -4
[N-]=[N+]=CCC=O + methane, C = formaldehyde, C=O + CCC=[N+]=[N-]: exchange of groups with methane | 40 | 36
[N-]=[N+]=CCC=O + water, O = O=CCCO + nitrogen, N#N: exchange of diazo nitrogen for water | -253 | -245
[N-]=[N+]=CCC=O + water, O = [N-]=[N+]=CCC(O)O: hydration of the carbonyl group | -40 | 10
[N-]=[N+]=CCC=O + methane, C = diazomethane, C=[N+]=[N-] + propanal, CCC=O: exchange of groups with methane | 4 | 1
[N-]=[N+]=CCC=O + hydrogen cyanide, C#N = N#CC(O)CC=[N+]=[N-]: addition of hydrogen cyanide to the carbonyl group | -62 | -14
[N-]=[N+]=CCC=O + hydrogen, [H][H] = [N-]=[N+]=CCCO: hydrogenation of the C=O bond | -78 | -39
[N-]=[N+]=CCOC(F)(F)F + methane, C = CC=[N+]=[N-] + COC(F)(F)F: exchange of groups with methane | 21 | 7
[N-]=[N+]=CCOC(F)(F)F + methane, C = diazomethane, C=[N+]=[N-] + CCOC(F)(F)F: exchange of groups with methane | 6 | -1
[N-]=[N+]=CCOC(F)(F)F + chlorine, ClCl = [N-]=[N+]=CC(Cl)OC(F)(F)F + hydrogen chloride, Cl: chlorination of a saturated carbon | -107 | -105
[N-]=[N+]=CCOC(F)(F)F + water, O = OCCOC(F)(F)F + nitrogen, N#N: exchange of diazo nitrogen for water | -244 | -242